Electron affinities of radicals (calculated, gas phase, 298.15 K, machine-learned potential, ±0.02 eV)

radical: anion; electron affinity (eV)
C#CC1CC[C](C(N)=O)CC1: C#CC1CC[C-](C(N)=O)CC1; 1.515
C#CC1CC[C](C(=O)O)CC1: C#CC1CC[C-](C(=O)O)CC1; 1.733
[C]#CC1CCC(C(C)C)CC1: [C-]#CC1CCC(C(C)C)CC1; 2.967
[C]#CC1CCC(C#CC)CC1: [C-]#CC1CCC(C#CC)CC1; 2.974
C#CC1CCC(C([NH])=O)CC1: C#CC1CCC(C([NH-])=O)CC1; 2.987
[C]#CC1CCC(C(=O)O)CC1: [C-]#CC1CCC(C(=O)O)CC1; 3.054
[C]#CC1CCC(C(N)=O)CC1: [C-]#CC1CCC(C(N)=O)CC1; 3.387
C#CC1CCC(C([O])=O)CC1: C#CC1CCC(C(=O)[O-])CC1; 3.549